Calculated positions (Å), relaxed molecules. Atoms in the order of the SMILES, hydrogens last

atom x y z
C1 -2.737 -2.713 -0.896
C2 -1.817 -1.711 -0.367
C3 -1.064 -0.879 0.081
C4 -0.128 0.102 0.601
C5 0.930 -0.320 1.653
C6 1.925 0.639 0.962
C7 1.049 0.550 -0.303
C8 0.864 1.762 -1.204
C9 0.449 2.945 -0.448
N10 0.122 3.856 0.184
H11 -2.453 -3.710 -0.564
H12 -2.732 -2.704 -1.984
H13 -3.754 -2.519 -0.559
H14 -0.660 0.986 0.961
H15 1.212 -1.361 1.511
H16 0.687 -0.144 2.696
H17 1.880 1.635 1.400
H18 2.963 0.326 0.878
H19 1.360 -0.295 -0.918
H20 0.108 1.556 -1.962
H21 1.793 1.999 -1.722

Bonds of each atom but hydrogen, with their lengths:
C1: C2 1.460, H11 1.089, H12 1.088, H13 1.089
C2: C1 1.460, C3 1.208
C3: C2 1.208, C4 1.452
C4: C3 1.452, C5 1.551, C7 1.550, H14 1.093
C5: C4 1.551, C6 1.545, H15 1.088, H16 1.085
C6: C5 1.545, C7 1.541, H17 1.089, H18 1.087
C7: C4 1.550, C6 1.541, C8 1.522, H19 1.090
C8: C7 1.522, C9 1.464, H20 1.090, H21 1.090
C9: C8 1.464, N10 1.156
N10: C9 1.156

Triple bonds: C2#C3, C9#N10

SMILES: CC#C[C@H]1CC[C@@H]1CC#N

atom x y z
C1 -2.045 0.375 -0.161
P2 -1.668 -0.537 1.385
C3 -1.740 0.856 2.584
C4 0.190 -0.757 1.218
C5 0.944 0.496 0.921
C6 1.605 0.707 -0.220
C7 1.694 -0.290 -1.337
C8 1.049 0.255 -2.616
C9 1.094 -1.608 -0.947
C10 0.432 -1.821 0.192
H11 -1.414 1.255 -0.288
H12 -1.910 -0.290 -1.013
H13 -3.091 0.682 -0.135
H14 -2.785 1.106 2.759
H15 -1.309 0.544 3.535
H16 -1.223 1.748 2.230
H17 0.478 -1.136 2.206
H18 0.942 1.268 1.680
H19 2.117 1.651 -0.368
H20 2.755 -0.453 -1.562
H21 1.152 -0.457 -3.435
H22 1.520 1.190 -2.918
H23 -0.012 0.443 -2.455
H24 1.211 -2.424 -1.651
H25 0.018 -2.801 0.398

Bonds of each atom but hydrogen, with their lengths:
C1: P2 1.834, H11 1.090, H12 1.089, H13 1.090
P2: C1 1.834, C3 1.839, C4 1.878
C3: P2 1.839, H14 1.089, H15 1.090, H16 1.090
C4: P2 1.878, C5 1.492, C10 1.498, H17 1.097
C5: C4 1.492, C6 1.335, H18 1.083
C6: C5 1.335, C7 1.500, H19 1.084
C7: C6 1.500, C8 1.533, C9 1.500, H20 1.097
C8: C7 1.533, H21 1.090, H22 1.090, H23 1.089
C9: C7 1.500, C10 1.335, H24 1.084
C10: C4 1.498, C9 1.335, H25 1.084

Double bonds: C5=C6, C9=C10

SMILES: CP(C)[C@@H]1C=C[C@H](C)C=C1